# Bond lengths and angles, calculated (gas phase, atoms numbered as in the SMILES, hydrogens last)

## C/C(=C\[S@](C)=O)c1ccc(N)cc1

bond	length (Å)
C1-C2	1.503
C2=C3	1.344
C3-S4	1.767
S4-C5	1.798
S4=O6	1.483
C2-C7	1.478
C7:C8	1.400
C8:C9	1.384
C9:C10	1.398
C10-N11	1.392
C10:C12	1.395
C12:C13	1.387
C13:C7	1.398

angle	value (degrees)
C1-C2-C3	122.6
C1-C2-C7	117.1
C3-C2-C7	120.3
C2-C3-S4	124.9
C3-S4-C5	95.9
C3-S4-O6	106.4
C5-S4-O6	105.9
C2-C7-C8	121.6
C2-C7-C13	121.0
C8-C7-C13	117.4
C7-C8-C9	121.4
C8-C9-C10	120.6
C9-C10-N11	120.7
C9-C10-C12	118.4

## Nc1nc(F)co1

bond	length (Å)
N1-C2	1.363
C2:N3	1.296
N3:C4	1.371
C4-F5	1.317
C4:C6	1.344
C6:O7	1.390
O7:C2	1.342

angle	value (degrees)
N1-C2-N3	127.5
N1-C2-O7	116.7
N3-C2-O7	115.7
C2-N3-C4	102.4
N3-C4-F5	119.9
N3-C4-C6	112.2
F5-C4-C6	127.9
C4-C6-O7	105.5
C6-O7-C2	104.2

## N#CC=C=CCC1CC1

bond	length (Å)
N1#C2	1.158
C2-C3	1.431
C3=C4	1.315
C4=C5	1.303
C5-C6	1.506
C6-C7	1.507
C7-C8	1.500
C8-C9	1.505
C9-C7	1.502

angle	value (degrees)
N1-C2-C3	178.5
C2-C3-C4	121.7
C3-C4-C5	179.3
C4-C5-C6	124.2
C5-C6-C7	111.4
C6-C7-C8	119.3
C6-C7-C9	118.8
C8-C7-C9	60.2
C7-C8-C9	60.0
C8-C9-C7	59.8

## COc1cc(S)n[nH]1

bond	length (Å)
C1-O2	1.422
O2-C3	1.338
C3:C4	1.378
C4:C5	1.417
C5-S6	1.751
C5:N7	1.322
N7:N8	1.362
N8:C3	1.345

angle	value (degrees)
C1-O2-C3	113.8
O2-C3-C4	133.6
O2-C3-N8	118.6
C4-C3-N8	107.7
C3-C4-C5	103.2
C4-C5-S6	125.3
C4-C5-N7	112.9
S6-C5-N7	121.8
C5-N7-N8	103.8
N7-N8-C3	112.4

## C=CO[C@H](/C=C/CC(C)=O)C1CC1

bond	length (Å)
C1=C2	1.334
C2-O3	1.354
O3-C4	1.425
C4-C5	1.502
C5=C6	1.331
C6-C7	1.499
C7-C8	1.521
C8-C9	1.506
C8=O10	1.211
C4-C11	1.501
C11-C12	1.498
C12-C13	1.504
C13-C11	1.502

angle	value (degrees)
C1-C2-O3	128.5
C2-O3-C4	117.6
O3-C4-C5	112.5
O3-C4-C11	107.3
C5-C4-C11	111.1
C4-C5-C6	124.9
C5-C6-C7	123.3
C6-C7-C8	112.4
C7-C8-C9	117.0
C7-C8-O10	120.9
C9-C8-O10	122.0
C4-C11-C12	118.8
C4-C11-C13	117.9
C12-C11-C13	60.2

## C=CO[C@H](/C=C\CC(C)=O)C1CC1

bond	length (Å)
C1=C2	1.333
C2-O3	1.355
O3-C4	1.427
C4-C5	1.500
C5=C6	1.335
C6-C7	1.502
C7-C8	1.522
C8-C9	1.506
C8=O10	1.210
C4-C11	1.511
C11-C12	1.499
C12-C13	1.506
C13-C11	1.500

angle	value (degrees)
C1-C2-O3	128.6
C2-O3-C4	117.4
O3-C4-C5	109.8
O3-C4-C11	107.1
C5-C4-C11	110.7
C4-C5-C6	127.5
C5-C6-C7	127.1
C6-C7-C8	109.5
C7-C8-C9	116.4
C7-C8-O10	121.1
C9-C8-O10	122.4
C4-C11-C12	121.1
C4-C11-C13	120.7
C12-C11-C13	60.3